Computed enthalpies of isomers (isolated molecules, 298.15 K):

C9H14O3 (±0.02 eV)

| isomer | relative enthalpy (eV) |
| --- | --- |
| CC(C)C(=O)CCC(=O)[C@H]1CO1 | 1.237 |
| CC(C)(C)C(=O)CCC(=O)C=O | 0.434 |
| CC(=O)C(=O)CCC(=O)C(C)C | 0.134 |
| CCC(=O)CCC(=O)CC(C)=O | 0.000 |
| C=CCC(=O)CCC(=O)CCO | 0.753 |
| CC(=O)CC(=O)CC(=O)C(C)C | 0.060 |
| COCC(=O)CCC(=O)C1CC1 | 1.520 |
| C=CCC(=O)CCC(=O)COC | 1.403 |

C14H25N5O3SSi (±0.015 eV)

| isomer | relative enthalpy (eV) |
| --- | --- |
| CNC[Si@](C)(CC=O)n1ncc(O[C@@]2(N)CCC[C@H](C=O)CS2)n1 | 0.104 |
| CNC[Si@](C)(CC=O)n1ncc(O[C@]2(N)CCC[C@@H](C=O)CS2)n1 | 0.182 |
| CNC[Si@](C)(CC=O)n1ncc(O[C@@]2(N)CCC[C@@H](C=O)CS2)n1 | 0.193 |
| CNC[Si@](C)(CC=O)n1ncc(O[C@]2(N)CCC[C@H](C=O)CS2)n1 | 0.000 |

C10H18N2O3S (±0.011 eV)

| isomer | relative enthalpy (eV) |
| --- | --- |
| CC[C@H]1C[C@@H](SC[N+](=O)[O-])CCCN1C=O | 0.000 |
| CC[C@H]1C[C@H](SC[N+](=O)[O-])CCCN1C=O | 0.058 |

C6H15NOSSi (±0.009 eV)

| isomer | relative enthalpy (eV) |
| --- | --- |
| CSC/C(=N/O)[Si](C)(C)C | 0.000 |
| CSC/C(=N\O)[Si](C)(C)C | 0.007 |

C13H17N3O2 (±0.03 eV)

| isomer | relative enthalpy (eV) |
| --- | --- |
| CC(C)(C)[C@](N)(C#N)Cc1ccc([N+](=O)[O-])cc1 | 3.178 |
| O=C(Nc1ccccc1)N[C@H]1N[C@H]2CCC[C@H]2O1 | 0.000 |
| CC(C)(C)C[C@](N)(C#N)c1ccc([N+](=O)[O-])cc1 | 3.353 |
| C=C[C@H](N/C=C\c1ccc([N+](=O)[O-])cc1)N(C)C | 4.797 |

C8H4BrN5O6 (±0.013 eV)

| isomer | relative enthalpy (eV) |
| --- | --- |
| Cc1nc2c(/C(Br)=N/OC(=O)O)onc2nc1[N+](=O)[O-] | 0.000 |
| Cc1nc2c(/C(Br)=N\OC(=O)O)onc2nc1[N+](=O)[O-] | 0.168 |

C9H9NO3 (±0.01 eV)

| isomer | relative enthalpy (eV) |
| --- | --- |
| O=C(O)C/C(=N/O)c1ccccc1 | 0.092 |
| O=C(O)C/C(=N\O)c1ccccc1 | 0.000 |

C6H7NO2 (±0.008 eV)

| isomer | relative enthalpy (eV) |
| --- | --- |
| CC#C[C@H]1O[C@@H]1C(N)=O | 0.000 |
| CC#C[C@H]1O[C@H]1C(N)=O | 0.005 |